Computed bond strengths (isolated molecules, 298.15 K, some bonds left out, machine-learned potential, ±0.5 kcal/mol)

O=C1CC(C2CC2)CCN1[N+](=O)[O-]

| bond | radicals formed | bond dissociation enthalpy (kcal/mol) |
| --- | --- | --- |
| C-C | O=C1C[CH]CCN1[N+](=O)[O-] + [CH]1CC1 | 99.1 |
| C-H | O=C1[CH]C(C2CC2)CCN1[N+](=O)[O-] + hydrogen atom ([H]) | 94.1 |
| C-H | O=C1C[C](C2CC2)CCN1[N+](=O)[O-] + hydrogen atom ([H]) | 96.6 |
| C-H | O=C1CC([C]2CC2)CCN1[N+](=O)[O-] + hydrogen atom ([H]) | 106.8 |
| C-H | O=C1CC(C2[CH]C2)CCN1[N+](=O)[O-] + hydrogen atom ([H]) | 109.2 |
| C-H | O=C1CC(C2CC2)[CH]CN1[N+](=O)[O-] + hydrogen atom ([H]) | 101.1 |
| C-H | O=C1CC(C2CC2)C[CH]N1[N+](=O)[O-] + hydrogen atom ([H]) | 95.4 |
| N-N | O=C1CC(C2CC2)CC[N]1 + O=[N+][O-] | 45.0 |

Cc1ccc(C(C)C)[nH]1

| bond | radicals formed | bond dissociation enthalpy (kcal/mol) |
| --- | --- | --- |
| C-C | methyl radical ([CH3]) + CC(C)c1cc[c][nH]1 | 110.5 |
| C-C | Cc1cc[c][nH]1 + isopropyl radical (C[CH]C) | 108.2 |
| C-C | C[CH]c1ccc(C)[nH]1 + methyl radical ([CH3]) | 73.7 |
| C-H | [CH2]c1ccc(C(C)C)[nH]1 + hydrogen atom ([H]) | 86.1 |
| C-H | Cc1[c]cc(C(C)C)[nH]1 + hydrogen atom ([H]) | 119.1 |
| C-H | Cc1c[c]c(C(C)C)[nH]1 + hydrogen atom ([H]) | 119.1 |
| C-H | C[C](C)c1ccc(C)[nH]1 + hydrogen atom ([H]) | 83.3 |
| C-H | [CH2]C(C)c1ccc(C)[nH]1 + hydrogen atom ([H]) | 101.3 |